Conformers, calculated (gas phase, atoms numbered as in the SMILES, hydrogens last, ±0.1 kcal/mol)

Cc1ccc(S(C)(=O)=O)c(Oc2ccoc2)c1:

| conformer | shape | relative energy (kcal/mol) |
| --- | --- | --- |
| 1 | C4-C5-S6-C7 121°; C5-C10-O11-C12 -137°; C10-O11-C12-C13 59° | 0.00 |
| 2 | C4-C5-S6-C7 -119°; C5-C10-O11-C12 148°; C10-O11-C12-C13 -57° | 0.02 |
| 3 | C4-C5-S6-C7 119°; C5-C10-O11-C12 170°; C10-O11-C12-C13 -67° | 0.43 |
| 4 | C4-C5-S6-C7 -118°; C5-C10-O11-C12 119°; C10-O11-C12-C13 165° | 0.79 |
| 5 | C4-C5-S6-C7 -119°; C5-C10-O11-C12 -129°; C10-O11-C12-C13 -166° | 1.40 |

Cc1ccc(S(C)(=O)=O)cc1N(C)C:

| conformer | shape | relative energy (kcal/mol) |
| --- | --- | --- |
| 1 | C4-C5-S6-C7 87°; C10-C11-N12-C13 18° | 0.00 |
| 2 | C4-C5-S6-C7 -86°; C10-C11-N12-C13 -111° | 0.08 |

Cc1ccc(S)c(P(C)C)c1NOC(N)=O:

| conformer | shape | relative energy (kcal/mol) |
| --- | --- | --- |
| 1 | C4-C5-S6-H22 5°; C5-C7-P8-C9 -51°; C7-C11-N12-O13 125°; C11-N12-O13-C14 -74°; N12-O13-C14-N15 173° | 0.00 |
| 2 | C4-C5-S6-H22 -2°; C5-C7-P8-C9 51°; C7-C11-N12-O13 -125°; C11-N12-O13-C14 75°; N12-O13-C14-N15 -178° | 0.19 |
| 3 | C4-C5-S6-H22 158°; C5-C7-P8-C9 -63°; C7-C11-N12-O13 56°; C11-N12-O13-C14 84°; N12-O13-C14-N15 -172° | 1.95 |
| 4 | C4-C5-S6-H22 7°; C5-C7-P8-C9 56°; C7-C11-N12-O13 -121°; C11-N12-O13-C14 142°; N12-O13-C14-N15 172°; hydrogen bond N12-H···O16 2.06 Å | 2.73 |
| 5 | C4-C5-S6-H22 -172°; C5-C7-P8-C9 -135°; C7-C11-N12-O13 -112°; C11-N12-O13-C14 -142°; N12-O13-C14-N15 -7° | 3.14 |

Cc1ccc(SCc2ccccc2)c(/C=C/S(C)(=O)=O)c1:

| conformer | shape | relative energy (kcal/mol) |
| --- | --- | --- |
| 1 | C4-C5-S6-C7 -88°; C5-S6-C7-C8 -60°; S6-C7-C8-C9 -80°; C5-C14-C15-C16 -161°; C15-C16-S17-C18 107° | 0.00 |
| 2 | C4-C5-S6-C7 -89°; C5-S6-C7-C8 -61°; S6-C7-C8-C9 -79°; C5-C14-C15-C16 -160°; C15-C16-S17-C18 106° | 0.01 |
| 3 | C4-C5-S6-C7 -113°; C5-S6-C7-C8 47°; S6-C7-C8-C9 -108°; C5-C14-C15-C16 -155°; C15-C16-S17-C18 107° | 1.74 |
| 4 | C4-C5-S6-C7 -112°; C5-S6-C7-C8 51°; S6-C7-C8-C9 -102°; C5-C14-C15-C16 -150°; C15-C16-S17-C18 -114° | 2.19 |
| 5 | C4-C5-S6-C7 111°; C5-S6-C7-C8 -53°; S6-C7-C8-C9 -75°; C5-C14-C15-C16 152°; C15-C16-S17-C18 114° | 2.20 |